Distorted molecules, calculated positions (pm) and forces (nN, ±0.014). Atoms in the order of the SMILES, hydrogens last

## C=CO[C@@H](/C=C\COC)N(C)C

Energy above the relaxed shape: 1227 zJ

29
positions, forces
C -165.8 70.0 -214.2 0.699 -1.028 0.806
C -33.2 108.3 -245.2 -16.420 0.931 -7.353
O 52.7 105.0 -163.1 17.082 -1.954 10.624
C 61.6 26.5 -26.9 -9.816 7.540 2.292
C 47.5 -117.3 -29.6 7.909 4.647 -15.279
C -31.1 -181.0 42.0 -1.121 -5.856 3.810
C -73.1 -122.4 166.5 -2.092 -2.191 5.850
O -195.5 -48.4 154.0 0.649 -5.513 0.520
C -278.1 -154.8 112.3 -11.929 3.752 -7.781
N 159.1 78.3 61.3 3.773 -2.772 -7.713
C 288.7 35.1 -5.4 -3.247 -7.230 7.687
C 171.7 216.7 60.4 -5.000 6.411 12.240
H -246.6 71.1 -281.8 -0.405 0.918 -2.225
H -214.4 20.9 -121.4 3.223 1.142 -1.731
H -11.5 178.0 -335.2 -0.662 -2.538 1.862
H -44.3 70.5 4.7 3.287 -1.461 0.322
H 90.4 -146.2 -141.2 -1.513 -0.701 4.826
H -25.9 -286.1 26.0 -1.456 -1.264 0.206
H -7.2 -57.6 217.8 1.814 1.027 -0.106
H -85.0 -214.7 238.7 -0.328 2.817 -1.355
H -333.0 -239.2 169.8 3.016 2.637 0.359
H -268.3 -195.9 -1.0 1.404 1.346 4.280
H -384.7 -77.4 74.2 3.855 -3.917 2.025
H 295.5 -76.0 -0.1 -0.994 0.706 -1.409
H 316.9 70.4 -93.4 1.192 3.156 -6.020
H 351.9 47.6 73.1 4.396 2.239 2.664
H 245.1 253.7 148.5 -2.226 -1.973 -2.809
H 64.8 260.1 104.1 3.642 -1.567 -1.329
H 188.2 289.6 -9.5 1.262 0.695 -5.262

Bond to hydrogen, length, relaxed length, force on H away from its neighbour:
C1–H13 105.4 107.8 1.748
C1–H14 115.7 107.8 -3.227
C2–H15 115.9 108.1 -3.097
C4–H16 119.0 109.2 -3.381
C5–H17 123.0 108.3 -4.742
C6–H18 106.4 108.4 1.146
C7–H19 105.7 108.8 1.709
C7–H20 117.8 109.4 -3.005
C9–H21 115.9 109.6 -3.170
C9–H22 120.9 109.5 -4.354
C9–H23 137.1 108.6 -5.770
C11–H24 111.4 108.8 -0.832
C11–H25 98.9 109.7 6.821
C11–H26 101.6 109.0 5.071
C12–H27 120.5 108.9 -4.016
C12–H28 123.4 108.9 -4.178
C12–H29 102.3 109.5 4.293

## N/C=N\OC(=O)Cc1ccc(Cl)cc1

Energy above the relaxed shape: 62 zJ

23
positions, forces
N 64.8 248.7 -302.8 0.217 0.188 1.150
C 80.3 114.2 -273.2 -2.217 1.309 -0.227
N -5.7 39.4 -210.9 3.273 -0.726 -0.678
O -101.8 119.8 -157.2 -2.134 2.679 0.343
C -192.0 63.1 -72.2 2.623 -3.692 -1.111
O -281.9 127.3 -32.9 -2.348 2.067 1.093
C -162.9 -81.9 -32.8 0.118 0.076 -2.333
C -54.0 -85.3 69.2 -1.076 -0.623 0.466
C -76.6 -27.8 193.5 0.890 0.397 0.840
C 20.1 -32.7 293.8 0.074 0.769 0.828
C 141.6 -97.6 270.6 -2.919 -0.437 -1.834
Cl 257.7 -111.3 391.1 1.434 0.042 1.368
C 157.4 -162.3 148.7 2.989 -0.637 -0.649
C 62.7 -155.2 46.8 0.744 1.037 2.551
H 146.2 301.9 -335.9 -1.294 -1.020 0.755
H -4.4 300.0 -245.7 1.297 -0.864 -1.034
H 162.8 64.1 -317.4 0.797 -0.592 -0.449
H -256.2 -123.3 2.7 -0.205 -0.007 0.483
H -130.9 -140.9 -121.7 -0.463 0.915 0.953
H -168.3 25.5 212.5 -0.300 0.048 0.002
H 3.7 16.7 390.4 -0.011 -0.448 -0.783
H 255.8 -212.1 130.9 -1.689 0.502 0.154
H 84.4 -197.7 -46.2 0.200 -0.983 -1.886

Bond to hydrogen, length, relaxed length, force on H away from its neighbour:
N1–H15 102.7 100.1 -1.797
N1–H16 103.3 100.4 -1.869
C2–H17 106.2 108.0 1.086
C7–H18 108.1 108.8 0.338
C7–H19 111.4 108.4 -1.378
C9–H20 107.8 108.3 0.279
C10–H21 109.7 108.0 -0.889
C13–H22 111.7 108.0 -1.736
C14–H23 104.5 108.2 2.119

## Nc1ccc([C@@H](CF)c2ccccc2)cc1

Energy above the relaxed shape: 330 zJ

30
positions, forces
N -129.6 -449.5 -94.1 0.241 0.615 -0.362
C -75.5 -327.3 -55.7 -0.365 1.564 -2.717
C -18.8 -317.3 67.4 2.331 -5.500 6.434
C 47.7 -208.8 112.6 1.293 6.600 -0.057
C 48.4 -92.0 23.5 3.298 0.092 8.785
C 115.7 41.6 75.7 -2.268 -2.231 -2.167
C 247.5 40.4 17.0 5.786 -0.137 -5.403
F 322.4 149.4 61.5 0.186 0.542 0.652
C 34.9 163.2 34.6 -5.300 -1.348 5.358
C -98.0 172.5 98.9 1.848 -0.626 -0.410
C -188.1 274.9 81.3 6.861 3.235 -6.179
C -141.9 380.5 -13.8 -1.339 -3.664 3.126
C -16.1 364.2 -71.6 -4.240 9.626 -2.268
C 69.3 269.1 -41.7 6.401 -5.504 -1.402
C -7.6 -98.2 -95.4 -1.123 1.818 -3.776
C -68.8 -212.5 -138.0 -2.224 -3.215 -1.440
H -201.2 -441.1 -164.2 -0.266 -0.432 0.222
H -154.0 -502.4 -12.3 -0.603 -0.478 -0.383
H -9.3 -410.7 141.8 -1.122 2.902 -3.075
H 93.3 -191.1 216.8 -1.317 -1.362 -2.880
H 134.7 32.5 180.8 -0.945 0.347 1.293
H 315.0 -49.1 39.1 -2.217 1.397 -0.369
H 247.3 56.4 -100.5 -0.431 -1.115 3.476
H -129.2 97.5 169.2 0.389 -0.972 0.143
H -279.4 278.8 125.9 -3.634 0.158 1.976
H -206.7 466.1 -27.8 0.466 -0.008 -0.566
H 22.0 452.0 -133.8 -1.049 -2.187 1.059
H 167.7 263.3 -91.4 -0.811 0.720 0.542
H -5.9 -7.5 -156.5 -0.306 -0.661 -0.093
H -119.5 -213.5 -235.1 0.457 -0.173 0.479

Bond to hydrogen, length, relaxed length, force on H away from its neighbour:
N1–H17 100.6 100.7 -0.001
N1–H18 100.4 100.5 0.086
C3–H19 119.8 108.2 -4.262
C4–H20 115.1 108.4 -3.338
C6–H21 107.2 109.3 1.071
C7–H22 114.3 108.9 -2.475
C7–H23 118.6 109.1 -3.594
C10–H24 107.4 108.3 0.659
C11–H25 101.7 108.0 4.136
C12–H26 108.3 108.1 -0.212
C13–H27 114.1 108.0 -2.609
C14–H28 110.4 108.0 -1.005
C15–H29 109.4 108.3 -0.501
C16–H30 109.5 108.3 -0.635

## C#CC/C=C/[C@@H](C=O)C(C)=O

Energy above the relaxed shape: 1652 zJ

21
positions, forces
C 316.8 -83.6 252.7 -24.387 4.893 0.321
C 186.2 -57.5 244.8 14.695 -2.944 1.201
C 45.3 -36.0 246.3 -6.426 -4.652 3.538
C -25.6 -35.9 112.3 -8.220 3.781 5.351
C 32.1 -19.9 1.0 12.319 -3.991 -8.616
C -7.6 -26.6 -157.5 -13.758 -8.191 18.783
C -57.3 -169.4 -169.7 0.824 1.128 -8.614
O -29.0 -223.1 -279.2 -0.915 -0.330 4.567
C -132.7 51.5 -128.9 4.903 12.904 -7.824
C -129.0 221.7 -163.2 47.659 -30.416 -2.308
O -243.0 35.4 -106.6 -10.213 -7.574 4.223
H 408.5 -102.4 238.8 10.378 -2.047 -1.316
H -19.7 -130.0 312.1 3.540 3.138 -2.849
H 6.0 41.3 316.1 1.181 0.301 -1.480
H -141.2 -6.4 109.2 3.625 -1.615 1.261
H 147.7 -59.5 5.1 -3.777 2.543 -0.071
H 47.0 20.5 -213.5 10.084 6.801 -9.864
H -147.4 -195.3 -110.9 1.294 -0.545 0.487
H -20.1 245.5 -118.1 -4.601 1.089 0.685
H -189.2 271.1 -166.6 -34.995 27.198 0.284
H -66.5 238.8 -267.2 -3.210 -1.468 2.238

Bond to hydrogen, length, relaxed length, force on H away from its neighbour:
C1–H12 94.6 106.1 10.656
C3–H13 131.9 109.2 -5.403
C3–H14 111.3 109.3 -1.136
C4–H15 119.3 108.5 -3.943
C5–H16 122.3 108.4 -4.397
C6–H17 91.3 109.0 15.589
C7–H18 110.7 110.1 -0.667
C10–H19 120.2 109.1 -3.694
C10–H20 77.9 108.6 44.251
C10–H21 122.5 109.1 -3.742

## N#C[C@H]1CC[C@H](C(N)=O)CC1

Energy above the relaxed shape: 354 zJ

23
positions, forces
N -264.1 255.6 255.4 0.490 -1.385 -0.612
C -217.3 171.6 189.3 -0.254 2.653 0.944
C -154.1 82.8 95.4 1.340 -0.836 -3.093
C -76.3 157.7 -26.8 -5.403 -4.858 0.074
C -22.4 47.5 -124.7 4.778 2.981 8.570
C 78.5 -45.1 -33.7 2.086 3.697 -9.898
C 140.8 -143.9 -141.6 -17.195 -2.800 3.279
N 262.3 -141.6 -156.0 15.665 -1.528 -3.676
O 58.2 -226.7 -194.9 4.095 3.180 1.297
C 4.8 -108.6 70.2 1.614 -1.617 1.619
C -53.7 -11.1 159.1 0.193 4.106 7.760
H -236.3 19.6 56.5 0.586 0.511 -0.488
H -4.8 219.5 14.6 2.836 1.753 1.192
H -151.5 218.4 -73.6 -0.338 0.726 -0.761
H 32.1 99.2 -195.7 1.950 1.200 -2.741
H -93.1 -9.5 -167.0 -4.297 -3.362 -2.185
H 162.5 23.2 -3.2 -1.409 -0.879 0.570
H 329.1 -78.8 -109.6 -1.759 -0.627 -0.328
H 311.4 -211.9 -218.6 -2.024 2.004 1.605
H 75.0 -172.4 117.9 0.793 -1.065 1.911
H -69.9 -174.2 37.9 -1.866 -1.404 -1.801
H 22.6 57.3 221.8 -1.720 -2.212 -2.791
H -102.6 -60.5 244.3 -0.159 -0.234 -0.445

Bond to hydrogen, length, relaxed length, force on H away from its neighbour:
C3–H12 110.7 109.4 -0.555
C4–H13 103.2 109.3 3.494
C4–H14 107.4 109.0 0.979
C5–H15 103.4 109.1 3.511
C5–H16 100.2 109.2 5.868
C6–H17 112.5 109.6 -1.431
N8–H18 102.8 100.0 -1.675
N8–H19 106.2 100.4 -3.209
C10–H20 106.2 109.1 2.023
C10–H21 104.5 109.3 2.771
C11–H22 120.1 109.3 -3.809
C11–H23 110.0 109.0 -0.169

## O=C(O)CC(=O)Oc1ccco1

Energy above the relaxed shape: 1028 zJ

18
positions, forces
O -282.7 -55.1 58.0 2.914 -2.284 -9.457
C -265.1 -93.2 -65.1 -10.725 1.290 9.226
O -393.7 -109.3 -139.9 27.793 -8.388 -15.466
C -140.7 -146.1 -125.9 -3.102 8.758 -3.150
C -33.1 -105.6 -41.4 12.297 -6.118 7.116
O 39.3 -195.9 22.3 -6.129 7.179 -4.418
O 13.0 24.6 -47.4 -9.859 -5.449 -5.936
C 104.0 73.2 21.1 11.446 -1.369 9.647
C 206.4 20.5 123.8 -8.955 3.841 -8.929
C 266.6 138.9 145.4 14.237 -7.118 15.144
C 247.5 241.7 80.4 -6.766 10.696 -9.873
O 128.0 196.2 -7.3 2.405 4.447 0.220
H -454.0 -85.7 -95.5 -20.609 8.661 16.697
H -145.9 -245.7 -138.3 -0.100 -5.301 -0.820
H -136.5 -86.9 -222.8 0.406 -1.739 1.088
H 191.8 -67.3 170.7 0.260 -4.088 2.447
H 368.9 136.9 233.5 -5.138 0.481 -4.252
H 269.9 352.1 65.2 -0.375 -3.498 0.717

Bond to hydrogen, length, relaxed length, force on H away from its neighbour:
O3–H13 78.5 96.7 27.874
C4–H14 100.5 108.8 5.360
C4–H15 113.6 108.8 -1.819
C9–H16 100.6 107.2 4.671
C10–H17 135.0 107.5 -6.674
C11–H18 113.7 107.3 -3.567

## CP(C)/C=C\[C@@H]1C[C@H]1Cc1ccccc1

Energy above the relaxed shape: 54 zJ

34
positions, forces
C -98.9 203.2 -168.1 -0.461 -0.559 0.720
P -153.8 26.2 -190.3 4.284 1.543 -6.838
C -285.3 60.2 -318.4 -0.087 -0.424 0.984
C -242.8 -3.2 -52.1 -3.532 -0.186 4.332
C -207.5 -90.0 43.9 0.049 -0.231 0.364
C -87.5 -174.7 43.6 -0.015 -0.027 -0.101
C -82.6 -297.7 131.3 -0.013 0.013 0.074
C -0.9 -177.7 167.3 -0.051 -0.040 0.070
C 149.1 -177.8 149.3 0.014 0.043 -0.061
C 199.6 -40.3 113.9 -0.014 -0.039 -0.009
C 226.0 53.5 213.7 0.007 0.059 -0.004
C 265.8 182.7 181.2 0.000 -0.013 -0.004
C 280.0 219.9 47.9 -0.023 -0.041 0.056
C 254.1 127.1 -52.3 0.022 0.001 -0.042
C 214.2 -2.0 -19.3 -0.001 0.022 0.017
H -54.9 246.8 -257.8 -0.133 -0.444 -0.124
H -185.0 263.1 -138.0 0.079 0.222 0.030
H -24.2 205.4 -88.9 0.010 0.123 0.064
H -246.1 100.0 -411.9 0.376 -0.065 0.297
H -356.8 131.4 -277.0 -0.214 0.062 -0.141
H -336.6 -33.4 -340.1 -0.123 0.053 -0.054
H -333.5 55.1 -37.6 -0.210 -0.103 0.372
H -270.4 -98.1 132.3 0.043 -0.008 -0.037
H -34.3 -180.0 -50.4 -0.014 0.023 0.017
H -170.2 -319.8 190.6 0.009 0.001 0.009
H -30.8 -384.2 92.5 -0.011 0.026 -0.016
H -37.0 -118.0 250.1 0.012 -0.011 -0.001
H 197.3 -213.1 240.7 -0.008 -0.007 0.005
H 175.0 -248.0 69.8 -0.005 0.008 0.017
H 215.3 25.1 317.6 0.006 -0.009 0.008
H 286.0 254.1 259.8 0.005 0.004 0.004
H 311.0 320.3 22.5 0.013 0.027 -0.009
H 264.9 155.1 -156.2 -0.007 -0.012 0.020
H 193.6 -73.4 -98.0 -0.011 -0.009 -0.022

Bond to hydrogen, length, relaxed length, force on H away from its neighbour:
C1–H16 109.0 109.0 -0.129
C1–H17 109.1 109.1 0.068
C1–H18 108.9 108.9 0.056
C3–H19 108.9 108.9 -0.143
C3–H20 109.1 109.1 0.127
C3–H21 108.9 108.9 0.023
C4–H22 108.8 108.8 0.169
C5–H23 108.8 108.8 -0.054
C6–H24 108.1 108.1 -0.023
C7–H25 108.1 108.1 -0.003
C7–H26 108.0 108.0 -0.020
C8–H27 108.3 108.3 -0.011
C9–H28 109.2 109.2 0.003
C9–H29 109.2 109.2 -0.019
C11–H30 108.2 108.2 0.009
C12–H31 108.1 108.1 0.006
C13–H32 108.1 108.1 0.031
C14–H33 108.1 108.1 -0.023
C15–H34 108.2 108.2 0.024